Computed geometry (isolated molecules, Å, at the energy minimum)

C=CC[C@@H]1CC[C@H](P(C)C)C1, C10H19P

Rotational constants (GHz): 1.686, 0.477, 0.393

30
C=CC[C@@H]1CC[C@H](P(C)C)C1 C10H19P
C -0.82 -2.20 -2.58
C 1.82 0.24 -1.11
H -2.31 -3.69 -2.46
H -2.28 1.43 2.07
C -1.32 -3.36 -2.16
H 2.47 -0.57 -0.77
H 0.11 2.79 3.85
H -1.42 -1.57 -3.24
H 1.04 -2.40 -1.58
H -2.07 -0.31 2.35
H 1.13 -1.53 -3.11
H 1.62 2.27 -0.28
P 0.08 0.83 2.41
H 0.18 -1.26 0.46
H -0.55 1.69 0.24
C 0.45 -0.34 -1.46
H 2.32 1.10 0.83
C 1.57 1.23 0.05
C 0.27 2.62 2.79
C -0.24 -0.41 -0.10
H 2.31 0.71 -1.96
H -1.31 -0.56 -0.16
H -0.44 3.23 2.22
H 1.28 2.94 2.54
C 0.14 0.91 0.58
C 0.53 -1.67 -2.20
C -1.74 0.68 2.65
H -0.76 -4.01 -1.50
H -0.10 0.38 -2.08
H -1.98 0.81 3.71

C=CC[C@@H]1CC[C@@H]([Si](C)(C)C)C1, C11H22Si

Rotational constants (GHz): 1.817, 0.353, 0.337

34
C=CC[C@@H]1CC[C@@H]([Si](C)(C)C)C1 C11H22Si
H -1.37 0.93 -0.55
C -0.34 -0.56 3.74
C -0.52 -0.72 0.69
C 0.44 0.09 -1.44
C 1.52 0.33 -3.70
C 1.26 -1.09 -0.93
H -0.38 2.51 1.15
H 2.98 -0.35 -5.07
C 0.99 -1.07 0.57
H 0.87 -2.01 -1.38
H -0.58 0.02 4.63
H -0.29 2.60 2.91
H -0.23 -0.80 -3.28
H 1.23 -2.01 1.06
C -0.06 1.98 2.05
H -3.14 1.12 1.40
Si -0.93 0.32 2.19
H 1.02 1.86 2.00
C -2.78 0.60 2.28
H -1.08 -1.65 0.77
H -0.45 0.94 -3.20
H 0.94 1.01 -1.13
H 2.06 1.25 -3.50
C 0.24 0.13 -2.95
H 2.32 -1.02 -1.18
H -3.04 1.19 3.16
H 1.53 -1.47 -4.79
C 2.04 -0.54 -4.56
H -1.57 -0.67 -1.23
H -0.82 -1.53 3.84
H 0.73 -0.72 3.72
H -3.31 -0.35 2.35
C -0.88 -0.04 -0.66
H 1.61 -0.30 1.03

C=CC[C@@H]1CC[C@H]([Si](C)(C)C)C1, C11H22Si

Rotational constants (GHz): 1.324, 0.412, 0.359

34
C=CC[C@@H]1CC[C@H]([Si](C)(C)C)C1 C11H22Si
H -1.56 -0.49 3.61
H -0.32 -1.79 -3.58
H 2.94 -1.23 -2.28
H -0.17 1.59 0.56
H 2.14 1.67 -3.14
C -1.21 -0.09 1.53
C 1.38 1.64 -2.36
H -0.45 -2.09 1.47
C 0.05 -0.78 -3.70
H -1.71 2.05 3.36
H -2.20 -2.05 1.42
H -2.20 -1.59 -0.93
H -0.60 -2.30 -0.85
H -0.78 -0.16 -4.06
H 0.81 -0.79 -4.49
Si 0.74 -0.10 -2.10
H 0.14 -0.41 3.17
H 1.82 2.03 -1.45
H -2.17 0.40 1.36
H 0.80 0.14 0.85
H 1.82 -2.22 -1.35
H 2.59 -0.82 -0.60
H 0.57 2.31 -2.66
H 0.27 3.14 4.21
C -0.61 -0.08 -0.81
C -1.30 -1.54 1.07
C -0.79 1.49 3.45
C -1.21 -1.48 -0.47
H -1.42 0.55 -1.19
C -0.19 0.50 0.56
C -0.83 0.06 3.01
C 2.15 -1.20 -1.53
H 1.24 1.58 4.01
C 0.30 2.10 3.91

C=CC[C@@H]1CC[C@@H](c2ccc(C#N)cc2)C1, C15H17N

Rotational constants (GHz): 1.159, 0.224, 0.205

33
C=CC[C@@H]1CC[C@@H](c2ccc(C#N)cc2)C1 C15H17N
C -1.83 1.78 0.31
C 0.41 0.91 0.65
H -3.18 1.44 -2.11
H 0.35 -0.21 -1.26
C 2.37 -2.51 2.39
C 1.11 -0.29 1.25
H -0.73 1.96 2.21
H -0.39 -1.69 0.61
H -0.64 1.62 -4.53
H 0.42 1.54 -1.43
C -2.09 1.31 -2.20
H -0.87 -0.11 -5.15
C 1.16 -2.67 1.70
H -1.32 0.35 1.83
N 3.54 -4.57 3.45
H -1.97 -0.13 -0.63
H 3.88 -1.13 3.03
C 0.54 -1.56 1.14
H -2.20 -0.65 -3.20
H -1.56 2.80 0.03
C 2.31 -0.15 1.93
C -1.06 0.63 -4.39
C 3.02 -3.65 2.97
H -1.68 2.29 -2.45
C -0.90 1.26 1.40
H 0.72 -3.65 1.61
C -1.80 0.35 -3.31
H -2.88 1.78 0.60
H 1.10 1.76 0.73
C -0.01 0.73 -0.83
C 2.95 -1.25 2.50
H 2.76 0.83 2.02
C -1.54 0.85 -0.86

C=CC[C@@H]1CC[C@H](c2ccc(C#N)cc2)C1, C15H17N

Rotational constants (GHz): 2.123, 0.182, 0.178

33
C=CC[C@@H]1CC[C@H](c2ccc(C#N)cc2)C1 C15H17N
C -0.16 1.04 0.10
H 0.85 -1.65 0.44
H 0.21 -0.44 3.04
C -1.20 -2.54 -5.29
C 1.22 2.48 3.43
H -3.04 -1.12 -1.34
C 1.05 2.32 1.95
H -3.21 -2.08 -3.61
H 0.69 3.26 1.53
C -2.15 -1.26 -1.93
C 0.55 -0.20 2.04
H 2.02 2.12 1.50
H 1.04 -1.77 -4.05
H 1.20 -0.82 -1.78
H -0.77 1.84 -0.33
C 2.36 2.31 4.09
C -2.25 -1.80 -3.21
H 2.42 2.42 5.16
H 3.27 2.04 3.57
C -1.10 -1.98 -3.97
H 0.32 2.75 3.99
C 0.15 -1.62 -3.45
H -0.57 -1.99 1.40
C 0.23 -1.09 -2.18
C -0.91 -0.90 -1.39
C 0.08 1.20 1.59
H -0.88 1.41 2.07
N -1.28 -2.99 -6.35
H 0.80 1.04 -0.43
H -1.83 -0.25 0.39
C 0.02 -1.18 0.97
C -0.81 -0.33 -0.01
H 1.64 -0.22 2.07